Conformers of C=C(C)CC(=N)OCO (computed, isolated molecules, atoms numbered as in the SMILES, hydrogens last, ±0.004 eV)

conformer: shape | relative energy (eV)
1: C1-C2-C4-C5 -103°; C2-C4-C5-N6 23°; C4-C5-O7-C8 -174°; C5-O7-C8-O9 -67°; O7-C8-O9-H20 70°; hydrogen bond O9-H···N6 2.11 Å | 0.000
2: C1-C2-C4-C5 105°; C2-C4-C5-N6 -23°; C4-C5-O7-C8 -179°; C5-O7-C8-O9 -66°; O7-C8-O9-H20 71°; hydrogen bond O9-H···N6 2.12 Å | 0.007
3: C1-C2-C4-C5 -125°; C2-C4-C5-N6 -121°; C4-C5-O7-C8 178°; C5-O7-C8-O9 66°; O7-C8-O9-H20 -71°; hydrogen bond O9-H···N6 2.12 Å | 0.054
4: C1-C2-C4-C5 -122°; C2-C4-C5-N6 -116°; C4-C5-O7-C8 -176°; C5-O7-C8-O9 -67°; O7-C8-O9-H20 71°; hydrogen bond O9-H···N6 2.12 Å | 0.061